# Conformers (computed, gas phase, atoms numbered as in the SMILES, hydrogens last, ±0.4 kJ/mol)

## C=Cc1cc(C)nc(C(=O)OC)c1

conformer	shape	ΔE (kJ/mol)
1	C1-C2-C3-C4 7°; N7-C8-C9-O10 -176°; C8-C9-O11-C12 -180°	0.00
2	C1-C2-C3-C4 -177°; N7-C8-C9-O10 -179°; C8-C9-O11-C12 180°	0.19
3	C1-C2-C3-C4 -7°; N7-C8-C9-O10 -180°; C8-C9-O11-C12 180°	1.29
4	C1-C2-C3-C4 -2°; N7-C8-C9-O10 0°; C8-C9-O11-C12 179°	5.39
5	C1-C2-C3-C4 -180°; N7-C8-C9-O10 2°; C8-C9-O11-C12 -180°	5.58

## CC(=O)NCO[C@H]1C[C@H](C#N)C[C@@H](N(B(O)O)C(C)=O)C1

conformer	shape	ΔE (kJ/mol)
1	C1-C2-N4-C5 19°; C2-N4-C5-O6 99°; N4-C5-O6-C7 -75°; C5-O6-C7-C8 94°; C12-C13-N14-B15 -108°; O6 on C7 equatorial; C10 on C9 axial; N14 on C13 equatorial	0.00
2	C1-C2-N4-C5 -166°; C2-N4-C5-O6 81°; N4-C5-O6-C7 -148°; C5-O6-C7-C8 81°; C12-C13-N14-B15 -118°; O6 on C7 equatorial; C10 on C9 axial; N14 on C13 equatorial	1.43
3	C1-C2-N4-C5 167°; C2-N4-C5-O6 -81°; N4-C5-O6-C7 164°; C5-O6-C7-C8 80°; C12-C13-N14-B15 -119°; O6 on C7 equatorial; C10 on C9 axial; N14 on C13 equatorial	4.84
4	C1-C2-N4-C5 172°; C2-N4-C5-O6 -87°; N4-C5-O6-C7 174°; C5-O6-C7-C8 84°; C12-C13-N14-B15 70°; O6 on C7 equatorial; C10 on C9 axial; N14 on C13 equatorial	13.27

## CC(=O)NCO[C@H]1C[C@@H](C#N)C[C@H](N(B(O)O)C(C)=O)C1

conformer	shape	ΔE (kJ/mol)
1	C1-C2-N4-C5 -177°; C2-N4-C5-O6 99°; N4-C5-O6-C7 -70°; C5-O6-C7-C8 176°; C12-C13-N14-B15 -46°; O6 on C7 axial; C10 on C9 axial; N14 on C13 equatorial	0.00
2	C1-C2-N4-C5 177°; C2-N4-C5-O6 -104°; N4-C5-O6-C7 71°; C5-O6-C7-C8 154°; C12-C13-N14-B15 -46°	6.05
3	C1-C2-N4-C5 177°; C2-N4-C5-O6 85°; N4-C5-O6-C7 59°; C5-O6-C7-C8 66°; C12-C13-N14-B15 -78°; O6 on C7 axial; C10 on C9 axial; N14 on C13 equatorial	17.25
4	C1-C2-N4-C5 -176°; C2-N4-C5-O6 92°; N4-C5-O6-C7 -77°; C5-O6-C7-C8 96°; C12-C13-N14-B15 -57°	27.68

## CCO/C(=N/c1ccnc(OC)n1)n1nccc1Br

conformer	shape	ΔE (kJ/mol)
1	C1-C2-O3-C4 174°; C2-O3-C4-N5 10°; C4-N5-C6-C7 -132°; N9-C10-O11-C12 0°; O3-C4-N14-N15 -134°	0.00
2	C1-C2-O3-C4 77°; C2-O3-C4-N5 12°; C4-N5-C6-C7 -131°; N9-C10-O11-C12 0°; O3-C4-N14-N15 -133°	1.10
3	C1-C2-O3-C4 -87°; C2-O3-C4-N5 10°; C4-N5-C6-C7 -132°; N9-C10-O11-C12 0°; O3-C4-N14-N15 -133°	1.93
4	C1-C2-O3-C4 -174°; C2-O3-C4-N5 -9°; C4-N5-C6-C7 147°; N9-C10-O11-C12 0°; O3-C4-N14-N15 -56°	5.77

## CCO/C(=N\c1ccnc(OC)n1)n1nccc1Br

conformer	shape	ΔE (kJ/mol)
1	C1-C2-O3-C4 -61°; C2-O3-C4-N5 140°; C4-N5-C6-C7 125°; N9-C10-O11-C12 1°; O3-C4-N14-N15 -41°	0.00
2	C1-C2-O3-C4 151°; C2-O3-C4-N5 18°; C4-N5-C6-C7 -143°; N9-C10-O11-C12 -2°; O3-C4-N14-N15 37°	1.51
3	C1-C2-O3-C4 -148°; C2-O3-C4-N5 -129°; C4-N5-C6-C7 -132°; N9-C10-O11-C12 0°; O3-C4-N14-N15 28°	2.54
4	C1-C2-O3-C4 58°; C2-O3-C4-N5 -144°; C4-N5-C6-C7 -119°; N9-C10-O11-C12 180°; O3-C4-N14-N15 43°	4.06

## Fc1c[nH]c2cc(Cc3ccccc3)ccc12

conformer	shape	ΔE (kJ/mol)
1	C6-C7-C8-C9 -120°; C7-C8-C9-C10 44°	0.00
2	C6-C7-C8-C9 125°; C7-C8-C9-C10 126°	0.03
3	C6-C7-C8-C9 -59°; C7-C8-C9-C10 -62°	0.92